# Vibrations of O=C(Nc1ncn[nH]1)[C@@H]1C[C@H]2OCSC[C@@H]21, C9H12N4O2S, computed (isolated molecules, harmonic)

Vibrational wavenumbers, cm⁻¹: 18, 43, 77, 99, 116, 161, 184, 260, 281, 311, 327, 338, 379, 385, 401, 492, 523, 554, 617, 630, 678, 697, 716, 730, 748, 770, 795, 847, 878, 904, 926, 929, 960, 977, 1021, 1028, 1050, 1067, 1082, 1105, 1123, 1132, 1168, 1188, 1190, 1216, 1217, 1230, 1265, 1275, 1293, 1295, 1306, 1326, 1340, 1367, 1398, 1435, 1440, 1480, 1484, 1492, 1506, 1573, 1639, 1739, 3015, 3024, 3049, 3074, 3088, 3098, 3114, 3142, 3163, 3278, 3641, 3650
Zero-point energy: 139.5 kcal/mol
Entropy at 298.15 K (vibrations below 60 cm^-1 counted as 60): 486.8 J/(mol K)
Rotational constants (GHz): 1.108, 0.235, 0.218